Relaxed molecules, computed positions (Å). Atoms in no particular order

{"atoms": ["H", "N", "H", "O", "H", "C", "C", "H", "C", "H", "H", "H", "O", "N", "H", "H", "H", "H", "H", "C", "C", "C"],
 "positions": [[-0.49, -2.82, 2.76], [-0.29, 1.42, -0.73], [-0.52, 1.91, 0.12], [-0.36, 0.54, 1.72], [1.17, -2.27, 3.02], [-0.67, 3.46, -1.98], [0.06, 0.04, -0.57], [0.72, -2.25, -0.68], [0.66, -2.63, 0.34], [-0.05, -3.45, 0.37], [-1.53, 3.58, -2.64], [0.16, 4.01, -2.41], [-0.01, 1.37, -2.96], [0.26, -1.59, 1.26], [1.08, -0.14, -0.94], [-0.6, -0.6, -1.16], [1.64, -3.01, 0.62], [-0.18, -1.13, 3.23], [-0.91, 3.86, -1.0], [0.18, -1.97, 2.65], [-0.29, 2.0, -1.95], [-0.03, -0.31, 0.91]]}

Bonds of each atom but hydrogen, with their lengths:
N2: H3 1.01, C7 1.43, C21 1.35
O4: C22 1.22
C6: H11 1.09, H12 1.08, H19 1.09, C21 1.51
C7: N2 1.43, H15 1.10, H16 1.09, C22 1.52
C9: H8 1.09, H10 1.09, N14 1.44, H17 1.09
O13: C21 1.22
N14: C9 1.44, C20 1.44, C22 1.36
C20: H1 1.09, H5 1.10, N14 1.44, H18 1.08
C21: N2 1.35, C6 1.51, O13 1.22
C22: O4 1.22, C7 1.52, N14 1.36

Double bonds: O4=C22, O13=C21

SMILES: CC(=O)NCC(=O)N(C)C

Atoms in the order of the SMILES: C6, C21, O13, N2, C7, C22, O4, N14, C20, C9


{"atoms": ["C", "H", "H", "N", "C", "F", "N", "H", "C", "H", "H", "H", "H", "C", "C", "C"],
 "positions": [[0.29, 0.47, -0.23], [-2.62, -0.54, 1.34], [-2.23, -1.83, -0.78], [0.63, 1.61, -0.86], [-1.37, -1.49, -0.23], [3.72, 0.83, 0.18], [1.96, 1.9, -0.8], [-0.5, -2.14, -0.28], [-1.1, -0.01, -0.2], [0.03, 2.24, -1.36], [-1.81, 0.62, -0.71], [1.6, -0.94, 0.87], [-0.89, -0.85, 1.84], [1.46, -0.04, 0.29], [-1.6, -0.72, 1.03], [2.43, 0.89, -0.1]]}

Bonds of each atom but hydrogen, with their lengths:
C1: N4 1.35, C9 1.47, C14 1.38
N4: C1 1.35, N7 1.36, H10 1.00
C5: H3 1.08, H8 1.09, C9 1.50, C15 1.49
F6: C16 1.32
N7: N4 1.36, C16 1.32
C9: C1 1.47, C5 1.50, H11 1.08, C15 1.51
C14: C1 1.38, H12 1.08, C16 1.40
C15: H2 1.08, C5 1.49, C9 1.51, H13 1.08
C16: F6 1.32, N7 1.32, C14 1.40

Aromatic bonds: C1:N4, C1:C14, N4:N7, N7:C16, C14:C16

SMILES: Fc1cc(C2CC2)[nH]n1

Atoms in the order of the SMILES: F6, C16, C14, C1, C9, C15, C5, N4, N7


{"atoms": ["C", "C", "C", "O", "O", "H", "H", "H", "H", "C", "C", "O", "C", "H", "C", "H", "H", "H", "H", "O", "H", "O", "C", "O", "C", "H", "H", "C", "C"],
 "positions": [[0.69, -2.08, 0.49], [0.3, -0.3, 1.95], [0.96, -3.91, -0.88], [-0.12, -1.57, 1.4], [0.14, -3.21, 0.02], [0.32, -4.66, -1.36], [3.54, -5.72, -0.53], [1.8, 1.04, 0.12], [-2.55, 5.29, -2.11], [-1.4, 1.34, 1.13], [2.08, -4.62, -0.16], [2.28, -4.6, 1.03], [-2.51, 4.49, -1.38], [-2.76, 4.88, -0.39], [-1.81, 2.39, 0.32], [-0.21, -0.26, 2.91], [-2.83, 2.75, 0.38], [-2.11, 0.9, 1.82], [1.38, -0.33, 2.1], [1.74, -1.62, 0.12], [-3.23, 3.72, -1.65], [-1.19, 3.99, -1.41], [0.41, 2.47, -0.63], [2.84, -5.29, -1.04], [-0.9, 2.96, -0.57], [1.38, -3.26, -1.64], [1.09, 2.93, -1.33], [-0.1, 0.84, 1.08], [0.8, 1.43, 0.18]]}

Bonds of each atom but hydrogen, with their lengths:
C1: O4 1.32, O5 1.34, O20 1.20
C2: O4 1.45, H16 1.09, H19 1.09, C28 1.49
C3: O5 1.40, H6 1.10, C11 1.51, H26 1.08
O4: C1 1.32, C2 1.45
O5: C1 1.34, C3 1.40
C10: C15 1.39, H18 1.08, C28 1.39
C11: C3 1.51, O12 1.21, O24 1.34
O12: C11 1.21
C13: H9 1.08, H14 1.09, H21 1.09, O22 1.41
C15: C10 1.39, H17 1.08, C25 1.39
O20: C1 1.20
O22: C13 1.41, C25 1.36
C23: C25 1.40, H27 1.08, C29 1.37
O24: H7 0.97, C11 1.34
C25: C15 1.39, O22 1.36, C23 1.40
C28: C2 1.49, C10 1.39, C29 1.40
C29: H8 1.08, C23 1.37, C28 1.40

Double bonds: C1=O20, C11=O12
Aromatic bonds: C10:C15, C10:C28, C15:C25, C23:C25, C23:C29, C28:C29

SMILES: COc1ccc(COC(=O)OCC(=O)O)cc1

Atoms in the order of the SMILES: C13, O22, C25, C15, C10, C28, C2, O4, C1, O20, O5, C3, C11, O12, O24, C29, C23


{"atoms": ["F", "C", "H", "C", "S", "H", "H", "F", "C", "H", "H", "H"],
 "positions": [[0.71, -1.87, -0.83], [-0.04, -0.23, 0.67], [-0.47, -1.02, 1.29], [1.13, -0.83, -0.06], [-0.53, 1.73, -1.28], [0.34, 0.55, 1.33], [-1.41, -0.43, -0.99], [2.03, -1.32, 0.83], [-1.1, 0.33, -0.27], [-0.35, 2.58, -0.27], [-1.98, 0.63, 0.29], [1.66, -0.13, -0.72]]}

Bonds of each atom but hydrogen, with their lengths:
F1: C4 1.36
C2: H3 1.09, C4 1.50, H6 1.09, C9 1.52
C4: F1 1.36, C2 1.50, F8 1.36, H12 1.10
S5: C9 1.82, H10 1.33
F8: C4 1.36
C9: C2 1.52, S5 1.82, H7 1.09, H11 1.09

SMILES: FC(F)CCS

Atoms in the order of the SMILES: F1, C4, F8, C2, C9, S5